Geometry of C=C[C@@H](OC/C=C\C1CC1)S(C)(=O)=O, C10H16O3S, calculated (gas phase, Å, at the energy minimum)

Rotational constants (GHz): 0.849, 0.442, 0.408

30
C=C[C@@H](OC/C=C\C1CC1)S(C)(=O)=O C10H16O3S
S 0.6887 -1.7756 -0.7624
H 3.0739 0.7197 -0.5041
C -1.3417 1.6365 1.2254
H 3.6044 1.1337 -2.2273
H 0.6769 1.4188 3.0165
H 0.7629 -3.6010 -2.1796
H 0.6853 -0.4032 3.1045
C -1.0752 0.4461 2.0474
H -1.6569 -0.3497 4.0366
H 1.6734 -2.2174 -2.8550
C 0.5043 -0.0009 -1.1380
C 0.1075 0.5013 2.9940
C -1.2845 0.5318 3.5388
C 2.8289 0.7996 -1.5541
C -1.8466 0.4429 -0.9250
O -0.5206 -2.2181 -0.1200
O 1.9459 -1.9555 -0.0947
H -1.2542 -0.5181 1.5956
H -2.0231 -0.4531 -0.3360
O -0.7085 0.2316 -1.7906
H 0.5481 0.4565 -0.1440
H 1.3745 0.5521 -3.0615
H -1.7967 2.6155 -0.5621
H -2.6727 0.5723 -1.6197
H -1.6516 1.4691 3.9299
C 1.6202 0.4807 -2.0092
C -1.6751 1.6577 -0.0717
H -0.1250 -2.2326 -2.9138
C 0.7601 -2.5284 -2.3570
H -1.2227 2.5876 1.7367